**Geometry and vibrations of CCc1cc(S(C)(=O)=O)ccn1, C8H11NO2S (computed, isolated molecules, Å, at the energy minimum)**

23
CCc1cc(S(C)(=O)=O)ccn1
C 1.0603 1.8241 0.7088
C 0.3999 -0.3201 1.2054
H 2.5324 -1.3003 2.5786
S -0.8227 0.4449 -2.5561
H 0.6105 2.5966 -1.2618
C 1.8022 -2.0632 2.3154
H -2.9706 0.3712 -1.5878
O -0.1593 1.3772 -3.4171
H 2.1026 -2.5125 1.3692
H -0.3194 -2.1953 1.9180
C -0.1025 0.5902 -0.9445
H 1.8184 -2.8367 3.0808
H 0.1159 -1.0344 3.1715
N 1.0020 0.8165 1.5803
C -2.4745 1.0182 -2.3056
H 1.5627 2.7194 1.0513
O -0.8857 -0.9474 -2.8854
C -0.1700 -0.4746 -0.0590
H -2.4458 2.0480 -1.9612
H -0.6353 -1.4043 -0.3547
H -2.9591 0.9533 -3.2775
C 0.5257 1.7692 -0.5733
C 0.4123 -1.4399 2.2044

Frequencies (harmonic, cm-1): 30, 36, 104, 137, 149, 210, 230, 255, 288, 298, 313, 360, 440, 451, 497, 535, 562, 630, 711, 763, 780, 797, 857, 866, 917, 975, 976, 991, 996, 1012, 1068, 1094, 1123, 1133, 1187, 1244, 1261, 1285, 1329, 1352, 1357, 1384, 1410, 1429, 1459, 1462, 1490, 1502, 1506, 1518, 1607, 1630, 3043, 3056, 3060, 3101, 3124, 3133, 3166, 3177, 3180, 3202, 3218
Zero-point energy: 115.0 kcal/mol
Entropy at 298.15 K (vibrations below 60 cm^-1 counted as 60): 451.3 J/(mol K)
Rotational constants (GHz): 1.694, 0.493, 0.431